Electron affinities of radicals, computed (isolated molecules, 298.15 K, ±0.02 eV)

{"radical": "C#Cc1nc([NH])cs1", "anion": "C#Cc1nc([NH-])cs1", "electron_affinity_ev": 1.791}
{"radical": "[NH]c1nnc[nH]1", "anion": "[NH-]c1nnc[nH]1", "electron_affinity_ev": 1.949}
{"radical": "[N-]=[N+]=CC(=O)[CH]Br", "anion": "[N-]=[N+]=CC(=O)[CH-]Br", "electron_affinity_ev": 2.242}
{"radical": "ClC1=CC=C[N]1", "anion": "Clc1ccc[n-]1", "electron_affinity_ev": 2.436}
{"radical": "NC1=NN=C[N]1", "anion": "Nc1nnc[n-]1", "electron_affinity_ev": 2.602}
{"radical": "COB[CH]S(C)(=O)=O", "anion": "COB[CH-]S(C)(=O)=O", "electron_affinity_ev": 2.959}
{"radical": "O=Cc1cc([S])no1", "anion": "O=Cc1cc([S-])no1", "electron_affinity_ev": 3.143}
{"radical": "[C]#Cc1nc(N)cs1", "anion": "[C-]#Cc1nc(N)cs1", "electron_affinity_ev": 3.296}